Bonds broken and formed (computed, gas phase, 298.15 K, bond dissociation enthalpies in kJ/mol, ±2 kJ/mol)

SC1CCCC(C2CC2)N1 + methane (C) → CSC1CCCC(C2CC2)N1 + hydrogen ([H][H]): ΔH 59 kJ/mol
  broken: S-H in SC1CCCC(C2CC2)N1 364, C-H in methane (C) 438
  formed: S-C in CSC1CCCC(C2CC2)N1 308, H-H in hydrogen ([H][H]) 435